Enthalpies of isomers, calculated (isolated molecules, 298.15 K):

C9H11NO3 (±2 kJ/mol):

isomer: enthalpy above the lowest of these (kJ/mol)
CC(=O)C/C=C/C=C/C=C/[N+](=O)[O-]: 378.3
C=C[C@H](O/C=C\CC#N)C(=O)OC: 163.7
CC#CCC(=O)C(=O)CNC(C)=O: 136.4
C#CC/C(O)=C/C(=O)CNC(C)=O: 115.6
CC#C/C(O)=C/C(=O)CNC(C)=O: 106.2
CC#CCOC(=O)/C=C\NC(C)=O: 103.7
C=C[C@H](CC(=O)O)O/C=C\CC#N: 102.3
CC(=O)NCO/C=C\c1ccco1: 83.3
NCCOC(=O)/C=C/c1ccco1: 75.9
NCCC(=O)/C=C(\O)c1ccco1: 57.5
NC(=O)/C=C/C=C/C=C/CC(=O)O: 2.9
CC(=O)N/C=C/C=C/C=C/C(=O)O: 0.0

C13H24N2S2 (±1.1 kJ/mol):

C1CC[C@H]2SCN[C@]2(CC[C@@H]2CNCS2)CC1: 14.9
C1CC[C@H]2SCN[C@@]2(CC[C@@H]2CNCS2)CC1: 8.1
C1CC[C@H]2SCN[C@]2(CC[C@H]2CNCS2)CC1: 3.3
C1CC[C@H]2SCN[C@@]2(CC[C@H]2CNCS2)CC1: 0.0

C11H11Cl2N (±3 kJ/mol):

N#CCCC[C@H](Cl)c1ccc(Cl)cc1: 2.3
N#CC[C@H](Cl)CCc1ccc(Cl)cc1: 0.0

C9H16N2O2S (±1 kJ/mol):

C#C[C@H]1[C@H](CN)CCC[C@H]1S(N)(=O)=O: 9.4
C#C[C@H]1[C@H](CN)CCC[C@@H]1S(N)(=O)=O: 4.8
C#C[C@H]1[C@@H](CN)CCC[C@@H]1S(N)(=O)=O: 3.1
C#C[C@H]1[C@@H](CN)CCC[C@H]1S(N)(=O)=O: 0.0